Isomers of C16H26N2, computed (isolated molecules, 298.15 K, ±0.03 eV)

| isomer | relative enthalpy (eV) |
| --- | --- |
| c1ncc(CCC2CC[C@H]3CCCC[C@@H]3CC2)[nH]1 | 0.000 |
| CNc1ccc(C(C)C)c(NC2(C)CCCC2)c1 | 0.391 |